Computed conformers of C#CC/C=C\C=N/C(F)(F)F (isolated molecules, atoms numbered as in the SMILES, hydrogens last, machine-learned potential, ±0.4 kJ/mol):

conformer,shape,relative energy (kJ/mol)
1,C2-C3-C4-C5 125°; C4-C5-C6-N7 177°; C6-N7-C8-F9 -59°,0.00
2,C2-C3-C4-C5 -122°; C4-C5-C6-N7 -179°; C6-N7-C8-F9 -61°,0.05